Computed reaction enthalpies from bond strengths (gas phase, 298.15 K, bond dissociation enthalpies in kcal/mol, machine-learned potential, ±0.5 kcal/mol):

CC(C)(N)CCN + Br → CC(C)(N)CBr + CN: ΔH 4.3 kcal/mol
  broken: C-C in CC(C)(N)CCN 82.0, Br-H in Br 87.2
  formed: C-Br in CC(C)(N)CBr 72.2, C-H in CN 92.7